**Calculated proton affinities of CC(=O)Nc1cccc2ccc([N+](=O)[O-])cc12 (isolated molecules, 298.15 K, machine-learned potential, ±0.6 kcal/mol)**

ion formed: atom, proton affinity (kcal/mol)
- CC(=[OH+])Nc1cccc2ccc([N+](=O)[O-])cc12: O, 211.2